# Enthalpies of isomers (computed, isolated molecules, 298.15 K)

## C13H21FN4O2S (±0.013 eV)

isomer: relative enthalpy (eV)
CCO[C@H]1CC[C@@H](F)[C@]2(CNc3nnon3)SCCC[C@H]12: 0.000
CCO[C@H]1CC[C@H](F)[C@@]2(CNc3nnon3)SCCC[C@H]12: 0.033
CCO[C@H]1CC[C@H](F)[C@]2(CNc3nnon3)SCCC[C@H]12: 0.049
CCO[C@H]1CC[C@H](F)[C@@]2(CNc3nnon3)SCCC[C@@H]12: 0.102

## C8H15NO3Si (±0.01 eV)

CC(=O)/C=N/OC(=O)C[Si](C)(C)C: 0.000
CC(=O)/C=N\OC(=O)C[Si](C)(C)C: 0.193

## C14H25FN2O4 (±0.04 eV)

CCO[C@H]1CCCO[C@H]1C(=O)O[C@]1(NC)CCCN[C@@H]1F: 0.000
CO[C@H]1CC[C@H](NO)[C@@H](F)[C@H]1C(=O)O[C@H]1C[C@@H](C)CN1C: 1.115

## C11H20N2O2 (±0.011 eV)

C1C[C@H]2CO[C@@H]3CCNC[C@H]3[C@H]2OCN1: 0.000
C1C[C@H]2CO[C@H]3CCNC[C@H]3[C@@H]2OCN1: 0.005
C1C[C@H]2CO[C@H]3CCNC[C@@H]3[C@@H]2OCN1: 0.065
C1C[C@H]2CO[C@H]3CCNC[C@H]3[C@H]2OCN1: 0.140

## C7H10O3S (±0.02 eV)

CS/C=C/C(=O)COC(C)=O: 0.000
CC(=O)C[C@H](O)/C=C/C(=O)S: 0.002
C=CO[C@H](/C=C\S)OC(C)=O: 0.741
C=C/C(O)=C/C(=O)C[S@](C)=O: 0.919
C=C(CO/C=C/C=O)[S@](C)=O: 2.174
C=CO[C@H](/C=C/C=O)[S@@](C)=O: 2.249

## C7H11NO (±0.008 eV)

NC(=O)[C@@H]1C[C@H]2C[C@H]2C1: 0.000
NC(=O)[C@H]1C[C@H]2C[C@H]2C1: 0.142

## C5H11N (±0.013 eV)

C/C=N/CCC: 0.000
C/N=C/C(C)C: 0.032
C=NCC(C)C: 0.188

## C14H13F2NO2 (±0.04 eV)

CC(=O)c1ccc2cc(C(F)F)cnc2c1CCO: 0.000
CC(=O)Cc1cccc(C(F)(F)Oc2ccc[nH]2)c1: 0.155